Molecules relaxed and distorted, calculated positions (Å). Atoms in the order of the SMILES, hydrogens last

## CS[C@H]1N[C@H]1C(C)C

0.28 eV higher:
C1: at (-0.80, 2.97, -1.74)
S2: at (0.21, 1.51, -1.44)
C3: at (-0.06, 1.36, 0.30)
N4: at (-1.29, 0.74, 0.83)
C5: at (0.00, 0.03, 0.95)
C6: at (0.26, -1.24, 0.19)
C7: at (1.74, -1.38, 0.12)
C8: at (-0.42, -2.41, 0.90)
H9: at (-1.83, 2.78, -1.48)
H10: at (-0.73, 3.19, -2.81)
H11: at (-0.42, 3.82, -1.18)
H12: at (0.25, 2.23, 0.87)
H13: at (-1.79, 0.33, 0.04)
H14: at (0.37, 0.02, 1.97)
H15: at (-0.17, -1.14, -0.81)
H16: at (2.24, -0.65, -0.46)
H17: at (1.96, -2.39, -0.49)
H18: at (2.22, -1.57, 1.05)
H19: at (-1.49, -2.24, 1.00)
H20: at (-0.27, -3.34, 0.34)
H21: at (0.00, -2.55, 1.90)

Relaxed:
C1: at (-0.80, 2.97, -1.74)
S2: at (0.21, 1.51, -1.44)
C3: at (-0.06, 1.36, 0.30)
N4: at (-1.29, 0.74, 0.83)
C5: at (0.00, 0.03, 0.95)
C6: at (0.26, -1.24, 0.19)
C7: at (1.76, -1.47, 0.06)
C8: at (-0.42, -2.41, 0.90)
H9: at (-1.83, 2.78, -1.48)
H10: at (-0.73, 3.19, -2.81)
H11: at (-0.42, 3.82, -1.18)
H12: at (0.25, 2.23, 0.87)
H13: at (-1.79, 0.33, 0.04)
H14: at (0.37, 0.02, 1.97)
H15: at (-0.17, -1.14, -0.81)
H16: at (2.24, -0.65, -0.46)
H17: at (1.96, -2.39, -0.49)
H18: at (2.22, -1.57, 1.05)
H19: at (-1.49, -2.24, 1.00)
H20: at (-0.27, -3.34, 0.34)
H21: at (0.00, -2.55, 1.90)

## C#C[C@H]1C=CC2=CC=C[C@@H]21

0.32 eV higher:
C1: at (-0.76, -3.10, -1.55)
C2: at (-0.55, -1.92, -1.29)
C3: at (-0.29, -0.53, -1.00)
C4: at (-1.57, 0.31, -1.05)
C5: at (-1.52, 1.29, -0.05)
C6: at (-0.28, 1.11, 0.74)
C7: at (0.64, 1.85, 1.35)
C8: at (1.89, 1.08, 1.37)
C9: at (1.72, -0.15, 0.79)
C10: at (0.24, -0.27, 0.41)
H11: at (-0.87, -4.15, -1.75)
H12: at (0.38, -0.13, -1.72)
H13: at (-2.38, 0.18, -1.73)
H14: at (-2.23, 2.02, 0.10)
H15: at (0.56, 2.87, 1.62)
H16: at (2.82, 1.40, 1.86)
H17: at (2.42, -0.94, 0.75)
H18: at (-0.27, -1.03, 1.08)

Relaxed:
C1: at (-0.73, -3.10, -1.55)
C2: at (-0.54, -1.93, -1.31)
C3: at (-0.30, -0.53, -1.00)
C4: at (-1.56, 0.34, -1.00)
C5: at (-1.52, 1.28, -0.04)
C6: at (-0.29, 1.11, 0.72)
C7: at (0.66, 1.86, 1.32)
C8: at (1.88, 1.05, 1.40)
C9: at (1.69, -0.16, 0.82)
C10: at (0.25, -0.26, 0.42)
H11: at (-0.90, -4.12, -1.76)
H12: at (0.40, -0.12, -1.73)
H13: at (-2.34, 0.21, -1.73)
H14: at (-2.25, 2.06, 0.11)
H15: at (0.58, 2.89, 1.62)
H16: at (2.80, 1.39, 1.85)
H17: at (2.40, -0.96, 0.78)
H18: at (-0.24, -0.99, 1.09)

## C=C/C=C(/CC)C(=O)C(C)C

0.40 eV higher:
C1: at (0.48, -2.63, 3.15)
C2: at (0.62, -1.82, 2.03)
C3: at (-0.11, -0.61, 1.88)
C4: at (-0.15, 0.22, 0.83)
C5: at (-1.00, 1.46, 0.87)
C6: at (-0.17, 2.71, 0.73)
C7: at (0.70, -0.07, -0.43)
O8: at (1.83, -0.48, -0.33)
C9: at (0.05, 0.22, -1.71)
C10: at (-1.10, -0.82, -1.90)
C11: at (1.07, 0.10, -2.88)
H12: at (1.07, -3.55, 3.17)
H13: at (-0.15, -2.32, 3.92)
H14: at (1.29, -2.15, 1.22)
H15: at (-0.77, -0.37, 2.73)
H16: at (-1.72, 1.44, 0.00)
H17: at (-1.60, 1.47, 1.74)
H18: at (0.42, 2.78, -0.17)
H19: at (0.54, 2.80, 1.58)
H20: at (-0.81, 3.63, 0.75)
H21: at (-0.40, 1.19, -1.75)
H22: at (-1.82, -0.72, -1.09)
H23: at (-1.60, -0.64, -2.85)
H24: at (-0.71, -1.87, -1.94)
H25: at (0.59, 0.30, -3.81)
H26: at (1.91, 0.78, -2.75)
H27: at (1.52, -0.91, -2.93)

Relaxed:
C1: at (0.51, -2.63, 3.11)
C2: at (0.62, -1.86, 2.02)
C3: at (-0.12, -0.62, 1.88)
C4: at (-0.13, 0.22, 0.83)
C5: at (-0.99, 1.46, 0.83)
C6: at (-0.16, 2.74, 0.73)
C7: at (0.70, -0.05, -0.39)
O8: at (1.83, -0.48, -0.31)
C9: at (0.05, 0.19, -1.74)
C10: at (-1.09, -0.82, -1.91)
C11: at (1.06, 0.08, -2.87)
H12: at (1.06, -3.55, 3.21)
H13: at (-0.14, -2.34, 3.93)
H14: at (1.28, -2.15, 1.21)
H15: at (-0.77, -0.37, 2.71)
H16: at (-1.70, 1.43, 0.00)
H17: at (-1.58, 1.47, 1.74)
H18: at (0.44, 2.76, -0.17)
H19: at (0.52, 2.82, 1.58)
H20: at (-0.80, 3.62, 0.73)
H21: at (-0.39, 1.19, -1.74)
H22: at (-1.82, -0.75, -1.11)
H23: at (-1.61, -0.65, -2.86)
H24: at (-0.70, -1.84, -1.92)
H25: at (0.57, 0.28, -3.83)
H26: at (1.87, 0.79, -2.74)
H27: at (1.49, -0.92, -2.91)